Geometry (calculated, isolated molecules, Å, at the energy minimum)

25
C8H16O
H -0.5470 1.8235 -1.0909
H -0.6268 1.3528 -2.7884
C -0.1601 -0.7890 -0.3379
H 0.3025 -2.7238 -1.1428
C 0.2028 -0.3461 2.1152
H -2.7487 -0.1140 0.3126
C -2.1216 -0.3661 1.1668
H -2.4737 0.1974 2.0312
H 2.9418 2.4488 -1.3273
H 1.5141 2.6554 -0.2889
C 0.0804 -0.2025 -1.5191
C 2.0062 1.9959 -1.0123
C 0.0474 -2.2712 -0.1873
C -0.0454 1.2473 -1.8733
H -2.2574 -1.4254 1.3863
C -0.6525 -0.0475 0.8844
H -0.5787 1.0221 0.6905
H 0.8521 -2.4861 0.5167
H 0.0934 -1.3830 2.4331
O 1.2146 1.8349 -2.1673
H 0.4371 -0.8265 -2.3327
H 1.2592 -0.1607 1.9190
H -0.1045 0.2882 2.9465
H 2.2136 1.0383 -0.5274
H -0.8490 -2.7629 0.1933
SMILES: COC/C=C(/C)C(C)C

19
C6H9F3O
C 0.2249 0.8772 2.6697
H -0.7850 0.0520 -3.6097
F 0.2680 -2.0129 2.4451
H 0.6092 1.5554 0.1255
C 0.2136 0.5492 0.1998
O 0.4031 0.8429 -2.1081
C -0.5706 -1.2932 1.6830
H 0.6104 1.8593 2.4100
C 0.2558 0.3236 -3.4091
F -1.7347 -1.2338 2.3495
H -1.0245 -0.3990 -1.2879
F -0.7938 -2.0033 0.5734
C 0.0190 -0.1046 -1.1355
H 0.5646 1.0982 -4.1041
H 0.9475 0.3785 3.3148
C -0.0256 0.0776 1.4250
H 0.8822 -0.5618 -3.5533
H -0.6938 1.0037 3.2413
H 0.6297 -1.0090 -1.2292
SMILES: COC/C=C(/C)C(F)(F)F

19
C6H9F3O
C -1.1220 -1.9488 0.8884
H -2.7586 0.0452 -0.2162
C 0.7248 1.4545 0.5858
H 1.5539 1.4360 -1.8937
H -1.4480 0.9137 -1.0159
H 0.0751 1.9402 -0.1471
C -0.8052 -0.5580 0.4160
C -1.7545 -0.0517 -0.6278
O 2.0583 1.4330 0.1154
F -0.3044 -2.3946 1.8416
H 0.7393 2.0701 1.4844
H 3.2006 0.9210 -1.4668
H -1.8092 -0.7553 -1.4576
H 0.8480 -0.4346 1.6750
H 1.8295 -0.1730 -1.1887
F -2.3718 -2.0191 1.3746
F -1.0581 -2.8262 -0.1270
C 2.1559 0.8695 -1.1762
C 0.2464 0.0783 0.9357
SMILES: COC/C=C(\C)C(F)(F)F

18
C6H10O2
C 0.7275 -0.2727 0.0790
H -1.7979 -1.1723 -0.2824
O 0.6286 2.0646 -0.1393
H -1.3949 -2.4790 0.8347
H 2.3910 -2.2045 -0.0616
H -0.5091 3.3910 0.9731
C 1.3528 -2.5782 -0.1128
H -0.9800 3.2274 -0.7340
C 0.3092 -1.5403 -0.0433
H -1.0091 0.8561 -0.4807
O 1.1206 -3.7620 -0.2210
C -0.1434 0.9333 0.1880
C -0.1312 3.2476 -0.0437
H -0.5329 1.0275 1.2119
H -1.2335 -2.7430 -0.8854
H 1.7933 -0.0725 0.1229
C -1.1133 -1.9972 -0.1019
H 0.5223 4.0743 -0.3035
SMILES: COC/C=C(\C)C=O

24
C8H14O2
H 0.5707 0.6357 -3.2377
H -0.1882 -0.2503 2.4060
H -0.1677 -0.5535 -2.1292
H -0.1418 2.3945 -1.8425
O 1.0839 0.8482 -1.2431
O 0.0967 -2.0591 0.1229
C 0.7311 0.0289 -2.3412
C 0.0318 -0.0108 1.3604
H 2.3851 -1.2327 2.1057
H 1.5611 -0.6510 -2.5107
H -2.6814 -0.0519 2.1490
C 0.7098 -1.2374 0.7669
C 2.1823 -1.3678 1.0429
C -1.2280 0.3640 0.6334
H -2.1208 1.4227 -0.9295
H 0.5238 2.4723 -0.2111
H -3.3452 0.0226 0.5090
H -2.3882 -1.3754 1.0261
H 2.5407 -2.3375 0.7119
H 2.6996 -0.5735 0.5038
H 0.7537 0.8058 1.3666
C -2.4886 -0.2918 1.1015
C 0.0751 1.8037 -0.9470
C -1.1954 1.1945 -0.4140
SMILES: COC/C=C(/C)CC(C)=O

21
C6H13NO
H -2.2396 -0.0824 -0.3861
H 0.4336 -0.8815 -1.7104
C -1.4488 -2.1215 0.9299
C -0.2000 -0.2959 -1.0513
C -0.3577 1.6354 0.5673
O -1.7213 -2.0805 -0.4528
H -0.4341 -1.7823 1.1529
H -2.1549 -1.4961 1.4862
C 1.8110 1.0468 -0.6044
H 2.1903 0.4535 -1.4421
H -0.5022 2.6215 0.1208
H -1.3298 1.2555 0.8678
H 1.9138 2.1003 -0.8752
H -2.0438 -0.8213 -1.9772
H 0.2572 1.7698 1.4556
C 0.3535 0.7316 -0.3954
H 3.5060 1.1651 0.5434
N 2.5528 0.8443 0.6429
H 2.5948 -0.1437 0.8564
H -1.5607 -3.1543 1.2470
C -1.6199 -0.7640 -0.9752
SMILES: COC/C=C(\C)CN